Calculated proton affinities (isolated molecules, 298.15 K, from a machine-learned potential, ±0.5 kcal/mol)

**CSC1CCC(=O)CC1**

ion formed: atom | proton affinity (kcal/mol)
- CSC1CCC(=[OH+])CC1: O | 202.0
- C[SH+]C1CCC(=O)CC1: S | 199.2

**CSC1CCCCC1=O**

- CSC1CCCCC1=[OH+]: O | 207.2
- C[SH+]C1CCCCC1=O: S | 205.8

**N#CC1CCC(=O)CC1**

- N#CC1CCC(=[OH+])CC1: O | 193.4
- [NH+]#CC1CCC(=O)CC1: N | 187.6

**NC1CC(F)CCC1=O**

- [NH3+]C1CC(F)CCC1=O: N | 218.9

**NC1CC(O)CCC1=O**

- [NH3+]C1CC(O)CCC1=O: N | 225.4
- NC1CC(O)CCC1=[OH+]: O | 213.2

**NC1CCC(=O)C(F)C1**

- [NH3+]C1CCC(=O)C(F)C1: N | 216.5